# Conformers of CC(=O)C/C=C\CCl (computed, isolated molecules, atoms numbered as in the SMILES, hydrogens last, from a machine-learned potential, ±0.4 kJ/mol)

| conformer | shape | relative energy (kJ/mol) |
| --- | --- | --- |
| 1 | C1-C2-C4-C5 87°; C2-C4-C5-C6 -112°; C5-C6-C7-Cl8 106° | 0.00 |
| 2 | C1-C2-C4-C5 -78°; C2-C4-C5-C6 -80°; C5-C6-C7-Cl8 -117° | 0.92 |
| 3 | C1-C2-C4-C5 -78°; C2-C4-C5-C6 -82°; C5-C6-C7-Cl8 -114° | 0.92 |
| 4 | C1-C2-C4-C5 83°; C2-C4-C5-C6 -109°; C5-C6-C7-Cl8 -112° | 3.07 |
| 5 | C1-C2-C4-C5 -180°; C2-C4-C5-C6 -123°; C5-C6-C7-Cl8 -108° | 3.16 |